Relaxed molecules, calculated positions (Å). Atoms in the order of the SMILES, hydrogens last

COC(=O)/C=C\C=C\C1CCC1

Bonds of each atom but hydrogen, with their lengths:
C1: O2 1.430, H13 1.087, H14 1.086, H15 1.084
O2: C1 1.430, C3 1.349
C3: O2 1.349, O4 1.209, C5 1.472
O4: C3 1.209
C5: C3 1.472, C6 1.346, H16 1.080
C6: C5 1.346, C7 1.448, H17 1.085
C7: C6 1.448, C8 1.343, H18 1.081
C8: C7 1.343, C9 1.480, H19 1.089
C9: C8 1.480, C10 1.551, C12 1.552, H20 1.091
C10: C9 1.551, C11 1.542, H21 1.091, H22 1.088
C11: C10 1.542, C12 1.544, H23 1.088, H24 1.087
C12: C9 1.552, C11 1.544, H25 1.087, H26 1.091

C1: at (-3.032, -3.540, 2.769)
O2: at (-3.094, -2.120, 2.608)
C3: at (-2.149, -1.616, 1.787)
O4: at (-1.326, -2.311, 1.238)
C5: at (-2.292, -0.154, 1.690)
C6: at (-1.488, 0.650, 0.969)
C7: at (-0.348, 0.269, 0.161)
C8: at (0.390, 1.186, -0.485)
C9: at (1.579, 0.882, -1.313)
C10: at (2.902, 1.636, -1.016)
C11: at (3.171, 1.679, -2.534)
C12: at (1.659, 1.458, -2.752)
H13: at (-3.195, -4.036, 1.816)
H14: at (-2.062, -3.834, 3.160)
H15: at (-3.821, -3.788, 3.470)
H16: at (-3.108, 0.270, 2.256)
H17: at (-1.710, 1.712, 0.993)
H18: at (-0.101, -0.781, 0.096)
H19: at (0.119, 2.237, -0.399)
H20: at (1.760, -0.194, -1.333)
H21: at (2.690, 2.633, -0.628)
H22: at (3.625, 1.146, -0.368)
H23: at (3.746, 0.814, -2.858)
H24: at (3.619, 2.579, -2.947)
H25: at (1.335, 0.818, -3.569)
H26: at (1.128, 2.409, -2.810)

CC(=O)NC[C@H](C#N)CC(=O)O

Bonds of each atom but hydrogen, with their lengths:
C1: C2 1.506, H13 1.087, H14 1.089, H15 1.087
C2: C1 1.506, O3 1.219, N4 1.363
O3: C2 1.219
N4: C2 1.363, C5 1.443, H16 1.003
C5: N4 1.443, C6 1.538, H17 1.089, H18 1.086
C6: C5 1.538, C7 1.466, C9 1.527, H19 1.092
C7: C6 1.466, N8 1.158
N8: C7 1.158
C9: C6 1.527, C10 1.505, H20 1.091, H21 1.088
C10: C9 1.505, O11 1.204, O12 1.339
O11: C10 1.204
O12: C10 1.339, H22 0.966

C1: at (-1.023, -2.789, 0.894)
C2: at (-0.737, -1.310, 0.882)
O3: at (-0.040, -0.773, 1.726)
N4: at (-1.316, -0.602, -0.128)
C5: at (-1.187, 0.833, -0.210)
C6: at (-0.021, 1.285, -1.106)
C7: at (-0.239, 0.779, -2.464)
N8: at (-0.445, 0.336, -3.514)
C9: at (1.341, 0.826, -0.591)
C10: at (1.688, 1.505, 0.706)
O11: at (1.128, 2.474, 1.149)
O12: at (2.741, 0.926, 1.296)
H13: at (-0.087, -3.322, 1.037)
H14: at (-1.665, -3.007, 1.746)
H15: at (-1.508, -3.137, -0.015)
H16: at (-1.846, -1.090, -0.826)
H17: at (-2.116, 1.249, -0.597)
H18: at (-1.017, 1.218, 0.791)
H19: at (-0.036, 2.376, -1.141)
H20: at (2.123, 1.071, -1.311)
H21: at (1.368, -0.252, -0.446)
H22: at (2.895, 1.406, 2.120)

c1ccc(-c2ccc(-c3ccncc3)s2)cc1

Bonds of each atom but hydrogen, with their lengths:
C1: C2 1.391, C17 1.391, H18 1.081
C2: C1 1.391, C3 1.388, H19 1.081
C3: C2 1.388, C4 1.397, H20 1.082
C4: C3 1.397, C5 1.466, C16 1.400
C5: C4 1.466, C6 1.372, S15 1.723
C6: C5 1.372, C7 1.416, H21 1.079
C7: C6 1.416, C8 1.373, H22 1.079
C8: C7 1.373, C9 1.462, S15 1.724
C9: C8 1.462, C10 1.397, C14 1.395
C10: C9 1.397, C11 1.386, H23 1.080
C11: C10 1.386, N12 1.336, H24 1.082
N12: C11 1.336, C13 1.335
C13: N12 1.335, C14 1.388, H25 1.083
C14: C9 1.395, C13 1.388, H26 1.080
S15: C5 1.723, C8 1.724
C16: C4 1.400, C17 1.388, H27 1.081
C17: C1 1.391, C16 1.388, H28 1.080

C1: at (-3.551, -1.568, 3.464)
C2: at (-3.499, -1.930, 2.122)
C3: at (-2.450, -1.498, 1.322)
C4: at (-1.440, -0.689, 1.848)
C5: at (-0.321, -0.234, 1.018)
C6: at (0.955, 0.084, 1.411)
C7: at (1.787, 0.477, 0.335)
C8: at (1.143, 0.463, -0.878)
C9: at (1.680, 0.814, -2.192)
C10: at (3.058, 0.853, -2.421)
C11: at (3.526, 1.204, -3.678)
N12: at (2.738, 1.506, -4.714)
C13: at (1.423, 1.461, -4.491)
C14: at (0.852, 1.128, -3.270)
S15: at (-0.495, -0.038, -0.685)
C16: at (-1.506, -0.321, 3.197)
C17: at (-2.550, -0.763, 3.998)
H18: at (-4.366, -1.909, 4.087)
H19: at (-4.270, -2.560, 1.701)
H20: at (-2.404, -1.805, 0.285)
H21: at (1.289, 0.018, 2.435)
H22: at (2.818, 0.772, 0.452)
H23: at (3.758, 0.601, -1.638)
H24: at (4.591, 1.239, -3.866)
H25: at (0.789, 1.709, -5.333)
H26: at (-0.223, 1.131, -3.162)
H27: at (-0.746, 0.326, 3.611)
H28: at (-2.587, -0.470, 5.037)

C=C(C)[C@H](O)[C@H](O)COc1ccccc1

Bonds of each atom but hydrogen, with their lengths:
C1: C2 1.332, H16 1.081, H17 1.080
C2: C1 1.332, C3 1.502, C4 1.504
C3: C2 1.502, H18 1.091, H19 1.088, H20 1.092
C4: C2 1.504, O5 1.410, C6 1.529, H21 1.098
O5: C4 1.410, H22 0.963
C6: C4 1.529, O7 1.420, C8 1.512, H23 1.094
O7: C6 1.420, H24 0.961
C8: C6 1.512, O9 1.422, H25 1.093, H26 1.092
O9: C8 1.422, C10 1.365
C10: O9 1.365, C11 1.390, C15 1.395
C11: C10 1.390, C12 1.396, H27 1.079
C12: C11 1.396, C13 1.387, H28 1.080
C13: C12 1.387, C14 1.394, H29 1.079
C14: C13 1.394, C15 1.385, H30 1.081
C15: C10 1.395, C14 1.385, H31 1.081

C1: at (0.371, 0.454, 3.605)
C2: at (0.613, 1.389, 2.687)
C3: at (1.992, 1.918, 2.416)
C4: at (-0.493, 1.994, 1.867)
O5: at (-1.742, 1.481, 2.274)
C6: at (-0.303, 1.756, 0.369)
O7: at (-1.440, 2.331, -0.257)
C8: at (-0.203, 0.285, 0.033)
O9: at (-0.211, 0.212, -1.387)
C10: at (-0.202, -1.030, -1.952)
C11: at (-0.141, -2.214, -1.226)
C12: at (-0.136, -3.431, -1.909)
C13: at (-0.189, -3.472, -3.294)
C14: at (-0.248, -2.277, -4.009)
C15: at (-0.254, -1.061, -3.346)
H16: at (1.178, 0.043, 4.195)
H17: at (-0.633, 0.099, 3.786)
H18: at (2.340, 1.642, 1.419)
H19: at (2.702, 1.525, 3.140)
H20: at (2.010, 3.008, 2.471)
H21: at (-0.471, 3.082, 2.013)
H22: at (-2.377, 1.795, 1.622)
H23: at (0.603, 2.265, 0.028)
H24: at (-1.466, 1.991, -1.156)
H25: at (-1.058, -0.254, 0.449)
H26: at (0.720, -0.140, 0.433)
H27: at (-0.099, -2.207, -0.148)
H28: at (-0.091, -4.349, -1.342)
H29: at (-0.186, -4.419, -3.812)
H30: at (-0.289, -2.293, -5.089)
H31: at (-0.296, -0.125, -3.886)

O=[N+]([O-])/C=N/COC(F)(F)F

Bonds of each atom but hydrogen, with their lengths:
O1: N2 1.225
N2: O1 1.225, O3 1.212, C4 1.485
O3: N2 1.212
C4: N2 1.485, N5 1.247, H12 1.083
N5: C4 1.247, C6 1.430
C6: N5 1.430, O7 1.433, H13 1.087, H14 1.086
O7: C6 1.433, C8 1.346
C8: O7 1.346, F9 1.339, F10 1.334, F11 1.316
F9: C8 1.339
F10: C8 1.334
F11: C8 1.316

O1: at (-2.195, 0.173, -2.741)
N2: at (-1.979, -0.657, -1.867)
O3: at (-2.419, -1.785, -1.814)
C4: at (-1.084, -0.173, -0.786)
N5: at (-0.814, -0.951, 0.150)
C6: at (0.035, -0.526, 1.219)
O7: at (0.503, 0.825, 1.126)
C8: at (1.765, 0.969, 0.682)
F9: at (1.954, 0.372, -0.501)
F10: at (2.656, 0.443, 1.524)
F11: at (2.013, 2.255, 0.552)
H12: at (-0.769, 0.848, -0.963)
H13: at (0.874, -1.215, 1.281)
H14: at (-0.541, -0.580, 2.138)

CC(=O)[C@H](O)F

Bonds of each atom but hydrogen, with their lengths:
C1: C2 1.494, H7 1.090, H8 1.088, H9 1.086
C2: C1 1.494, O3 1.208, C4 1.537
O3: C2 1.208
C4: C2 1.537, O5 1.355, F6 1.395, H10 1.088
O5: C4 1.355, H11 0.968
F6: C4 1.395

C1: at (0.311, 1.479, 0.246)
C2: at (-0.126, 0.243, -0.471)
O3: at (-0.628, 0.231, -1.570)
C4: at (0.037, -1.095, 0.267)
O5: at (-0.260, -2.141, -0.541)
F6: at (-0.852, -1.015, 1.339)
H7: at (1.382, 1.424, 0.443)
H8: at (-0.193, 1.537, 1.209)
H9: at (0.089, 2.356, -0.354)
H10: at (1.025, -1.231, 0.703)
H11: at (-0.786, -1.785, -1.272)